**Isomers (calculated, isolated molecules, 298.15 K)**

C10H14 (±1.9 kJ/mol):

| isomer | enthalpy above the lowest of these (kJ/mol) |
| --- | --- |
| Cc1ccccc1C(C)C | 0.0 |
| CCc1ccc(CC)cc1 | 0.1 |
| C1=CC(C2CCC2)C=CC1 | 178.6 |
| C=CC/C=C/C=C/C1CC1 | 263.5 |
| C#C[C@@H]1CC[C@H](C2CC2)C1 | 267.9 |
| C=CC=C(C1CC1)C1CC1 | 290.8 |
| C#C/C=C\[C@@H]1C[C@H]1C(C)C | 296.3 |
| C=C(C)[C@H]1[C@@H]2[C@@H](C(=C)C)[C@H]12 | 326.0 |

C7H9F3O2 (±0.9 kJ/mol):

| isomer | enthalpy above the lowest of these (kJ/mol) |
| --- | --- |
| C=C(C)/C=C/OCOC(F)(F)F | 0.0 |
| C=C(C)/C=C\OCOC(F)(F)F | 5.4 |